A distorted molecule, calculated positions (Å) and forces (eV/Å, ±0.009). Atoms in the order of the SMILES, hydrogens last

# O=C(Cc1ccc(C(F)(F)F)cc1)OO[N+](=O)[O-]

Energy above the relaxed shape: 5.118 eV

atom x y z Fx Fy Fz
O1 2.429 0.693 2.226 -0.206 3.527 3.875
C2 2.399 0.102 1.264 0.240 -8.689 -5.310
C3 1.720 -1.371 1.068 -4.695 6.976 0.624
C4 0.288 -1.050 0.442 -1.389 1.927 1.616
C5 -0.830 -0.318 1.152 11.308 -3.943 5.689
C6 -1.909 0.041 0.690 -9.866 3.613 -1.053
C7 -2.128 -0.282 -0.618 -1.043 0.956 -5.855
C8 -3.335 0.196 -1.403 -5.044 -2.540 1.323
F9 -3.834 -0.618 -2.428 2.158 1.142 0.848
F10 -4.448 -0.104 -0.450 1.781 1.746 -1.206
F11 -3.446 1.439 -1.865 0.559 -0.917 0.951
C12 -1.187 -0.820 -1.478 0.588 -1.257 -1.083
C13 0.046 -1.225 -0.875 -0.212 -0.494 -1.713
O14 3.202 0.204 0.071 -0.464 1.867 2.721
O15 3.938 1.365 0.432 0.193 0.501 -2.114
N16 2.854 2.642 0.026 11.329 0.658 3.099
O17 1.863 2.234 -0.084 -10.420 -2.517 -2.055
O18 3.525 3.580 0.218 -0.443 1.996 -0.610
H19 1.556 -1.860 1.936 -0.160 -1.044 3.149
H20 2.008 -2.013 0.406 3.169 -3.187 -3.979
H21 -0.584 -0.177 2.221 -0.272 0.146 -0.546
H22 -2.800 0.560 1.319 2.408 -1.284 -1.580
H23 -1.377 -1.061 -2.653 0.308 0.837 3.253
H24 0.779 -1.698 -1.513 0.173 -0.024 -0.046